Calculated heats of reaction (gas phase, 298.15 K, ±0.6 to 1.1 kcal/mol):

| reaction | ΔH (kcal/mol) | Gibbs energy of reaction (kcal/mol) |
| --- | --- | --- |
| Cc1nc(CCc2ccccn2)nnc1C(F)(F)F + ClCl → FC(F)(F)c1nnc(CCc2ccccn2)nc1CCl + Cl | -23.6 | -22.6 |
| Cc1nc(CCc2ccccn2)nnc1C(F)(F)F + ClCl → Cc1nc(CC(Cl)c2ccccn2)nnc1C(F)(F)F + Cl | -29.0 | -28.3 |
| Cc1nc(CCc2ccccn2)nnc1C(F)(F)F + ClCl → Cc1nc(CCc2ncccc2Cl)nnc1C(F)(F)F + Cl | -29.2 | -28.2 |
| Cc1nc(CCc2ccccn2)nnc1C(F)(F)F + O[N+](=O)[O-] → Cc1nc(CCc2cccc([N+](=O)[O-])n2)nnc1C(F)(F)F + O | -31.1 | -28.8 |
| CC(=O)OC(CF)CS(C)(=O)=O + O → CC(=O)O + CS(=O)(=O)CC(O)CF | 0.7 | -0.5 |
| CC(=O)OC(CF)CS(C)(=O)=O + ClCl → CC(=O)OC(CF)CS(=O)(=O)CCl + Cl | -23.2 | -21.8 |
| CC(=O)OC(CF)CS(C)(=O)=O + ClCl → CC(=O)OC(CF)C(Cl)S(C)(=O)=O + Cl | -23.0 | -22.2 |
| CC(=O)OC(CF)CS(C)(=O)=O + C → CC(=O)OC(C)CF + CS(C)(=O)=O | 1.7 | -0.5 |
| N#CC1(CCO)CCC1 + ClCl → N#CC1(C(Cl)CO)CCC1 + Cl | -30.1 | -29.4 |
| N#CC1(CCO)CCC1 + ClCl → N#CC1(CCO)CC(Cl)C1 + Cl | -31.1 | -30.7 |
| N#CC1(CCO)CCC1 + [H][H] → CCC(C)(C#N)CCO | -33.3 | -25.9 |
| N#CC1(CCO)CCC1 + C → CC1(C#N)CCC1 + CCO | 3.1 | 1.0 |
| Cc1ccc2c(Br)c[nH]c2c1 + O[N+](=O)[O-] → Cc1ccc2c(Br)c([N+](=O)[O-])[nH]c2c1 + O | -27.4 | -25.7 |
| Cc1ccc2c(Br)c[nH]c2c1 + ClCl → Cc1cc(Cl)c2c(Br)c[nH]c2c1 + Cl | -27.5 | -26.8 |
| Cc1ccc2c(Br)c[nH]c2c1 + ClCl → Cc1ccc2c(Br)c(Cl)[nH]c2c1 + Cl | -26.9 | -26.7 |
| Cc1ccc2c(Br)c[nH]c2c1 + ClCl → ClCc1ccc2c(Br)c[nH]c2c1 + Cl | -27.4 | -26.5 |
| CCNC(=O)OCC(C)C + ClCl → CCNC(=O)OCC(C)CCl + Cl | -29.1 | -28.1 |
| CCNC(=O)OCC(C)C + O → CC(C)COC(=O)O + CCN | 9.0 | 7.9 |
| CCNC(=O)OCC(C)C + C → CC(C)C + CCNC(=O)OC | 5.6 | 3.8 |
| CCNC(=O)OCC(C)C + O → CC(C)CO + CCNC(=O)O | 4.2 | 2.4 |
| CC(C#N)=COC(F)(F)F + [H][H] → CC(C#N)COC(F)(F)F | -27.2 | -18.1 |
| CC(C#N)=COC(F)(F)F + O → CC(C#N)C(O)OC(F)(F)F | -13.9 | -1.9 |
| CC(C#N)=COC(F)(F)F + Br → CC(C#N)C(Br)OC(F)(F)F | -11.1 | 0.5 |
| CC(C#N)=COC(F)(F)F + Cl → CC(C#N)C(Cl)OC(F)(F)F | -10.1 | 1.4 |
| C=CCC#CCOC + Br → COCC#CCC(C)Br | -19.8 | -8.9 |
| C=CCC#CCOC + C → C=CCC#CC + COC | 2.5 | 0.4 |
| C=CCC#CCOC + ClCl → C=CC(Cl)C#CCOC + Cl | -26.4 | -25.8 |
| C=CCC#CCOC + Cl → COCC#CCC(C)Cl | -18.0 | -7.2 |
| Clc1ccc2cccc(Cc3ccccc3)c2c1 + ClCl → Clc1ccc(Cc2cccc3ccc(Cl)cc23)cc1 + Cl | -29.4 | -28.7 |
| Clc1ccc2cccc(Cc3ccccc3)c2c1 + ClCl → Clc1ccc2ccc(Cl)c(Cc3ccccc3)c2c1 + Cl | -29.1 | -28.4 |
| Clc1ccc2cccc(Cc3ccccc3)c2c1 + C → Cc1cccc2ccc(Cl)cc12 + Cc1ccccc1 | 2.8 | -0.8 |
| Clc1ccc2cccc(Cc3ccccc3)c2c1 + O[N+](=O)[O-] → O=[N+]([O-])c1cccc(Cc2cccc3ccc(Cl)cc23)c1 + O | -30.7 | -28.9 |
| NC1CCC(F)C(N)C1 + ClCl → NC1CCC(F)(Cl)C(N)C1 + Cl | -33.5 | -32.4 |
| NC1CCC(F)C(N)C1 + ClCl → NC1CC(N)C(Cl)CC1F + Cl | -31.3 | -30.7 |
| CSc1ccc2ccc(Br)nc2c1 + O[N+](=O)[O-] → CSc1cc([N+](=O)[O-])c2ccc(Br)nc2c1 + O | -25.8 | -24.4 |
| CSc1ccc2ccc(Br)nc2c1 + O[N+](=O)[O-] → CSc1ccc2ccc(Br)nc2c1[N+](=O)[O-] + O | -20.7 | -19.5 |
| CSc1ccc2ccc(Br)nc2c1 + ClCl → ClCSc1ccc2ccc(Br)nc2c1 + Cl | -24.6 | -23.8 |
| CSc1ccc2ccc(Br)nc2c1 + ClCl → CSc1ccc2ccc(Br)nc2c1Cl + Cl | -23.9 | -23.4 |
| ClCC=NCCc1ccccc1 + ClCl → ClCC=NC(Cl)Cc1ccccc1 + Cl | -32.0 | -31.1 |
| ClCC=NCCc1ccccc1 + O → OCC=NCCc1ccccc1 + Cl | 2.6 | 3.4 |
| ClCC=NCCc1ccccc1 + C → CC=NCCc1ccccc1 + CCl | 2.3 | 0.8 |
| ClCC=NCCc1ccccc1 + ClCl → ClCC=NCCc1cccc(Cl)c1 + Cl | -28.5 | -28.3 |
| CC(C)(C)c1cocc1C(N)=O + ClCl → CC(C)(CCl)c1cocc1C(N)=O + Cl | -29.8 | -29.1 |
| CC(C)(C)c1cocc1C(N)=O + C → CC(C)C + Cc1cocc1C(N)=O | 3.2 | 0.5 |
| CC(C)(C)c1cocc1C(N)=O + ClCl → CC(C)(C)c1c(C(N)=O)coc1Cl + Cl | -23.6 | -23.0 |
| CC(C)(C)c1cocc1C(N)=O + ClCl → CC(C)(C)c1coc(Cl)c1C(N)=O + Cl | -26.4 | -26.0 |